# Conformers of NC[C@H]1CC[C@@H]2CCc3nn[nH]c3O[C@@H]2N1 (calculated, gas phase, atoms numbered as in the SMILES, hydrogens last, machine-learned potential, ±0.1 kcal/mol)

conformer: shape | relative energy (kcal/mol)
1: H17-N1-C2-C3 -75°; N1-C2-C3-C4 180°; C2 on C3 axial; C7 on C6 axial; O14 on C15 equatorial | 0.00
2: H17-N1-C2-C3 -152°; N1-C2-C3-C4 -173°; C2 on C3 axial; C7 on C6 axial; O14 on C15 equatorial | 1.41
3: H17-N1-C2-C3 -70°; N1-C2-C3-C4 179°; C2 on C3 axial; C7 on C6 axial; O14 on C15 equatorial | 1.54
4: H17-N1-C2-C3 -172°; N1-C2-C3-C4 66°; C2 on C3 axial; C7 on C6 axial; O14 on C15 equatorial | 1.93
5: H17-N1-C2-C3 53°; N1-C2-C3-C4 67°; C2 on C3 axial; C7 on C6 axial; O14 on C15 equatorial | 2.47